Calculated conformers (gas phase, atoms numbered as in the SMILES, hydrogens last, ±0.1 kcal/mol)

COc1cccc(C(=O)OCN)c1

| conformer | shape | relative energy (kcal/mol) |
| --- | --- | --- |
| 1 | C1-O2-C3-C4 180°; C6-C7-C8-O9 180°; C7-C8-O10-C11 180°; C8-O10-C11-N12 -179°; O10-C11-N12-H22 61° | 0.00 |
| 2 | C1-O2-C3-C4 -180°; C6-C7-C8-O9 0°; C7-C8-O10-C11 -180°; C8-O10-C11-N12 180°; O10-C11-N12-H22 61° | 0.47 |
| 3 | C1-O2-C3-C4 0°; C6-C7-C8-O9 0°; C7-C8-O10-C11 180°; C8-O10-C11-N12 -180°; O10-C11-N12-H22 61° | 0.68 |
| 4 | C1-O2-C3-C4 0°; C6-C7-C8-O9 180°; C7-C8-O10-C11 -180°; C8-O10-C11-N12 180°; O10-C11-N12-H22 61° | 0.82 |

CN(C)C(=C=O)C[C@@H]1CO1

| conformer | shape | relative energy (kcal/mol) |
| --- | --- | --- |
| 1 | C1-N2-C4-C5 99°; N2-C4-C7-C8 -84°; C4-C7-C8-C9 16° | 0.00 |
| 2 | C1-N2-C4-C5 96°; N2-C4-C7-C8 -67°; C4-C7-C8-C9 -97° | 0.01 |
| 3 | C1-N2-C4-C5 -93°; N2-C4-C7-C8 -80°; C4-C7-C8-C9 151° | 0.41 |
| 4 | C1-N2-C4-C5 106°; N2-C4-C7-C8 -158°; C4-C7-C8-C9 -88° | 0.62 |
| 5 | C1-N2-C4-C5 72°; N2-C4-C7-C8 86°; C4-C7-C8-C9 32° | 0.72 |